Reaction thermochemistry, calculated (isolated molecules, 298.15 K, ±3 kJ/mol)

reaction: heat of reaction (kJ/mol)
- CSC(=O)CC(N)=O + chlorine (ClCl) → CSC(=O)C(Cl)C(N)=O + hydrogen chloride (Cl): -95
- CSC(=O)CC(N)=O + hydrogen peroxide (OO) → CS(=O)C(=O)CC(N)=O + water (O): -178
- N#CC(=O)CC(=O)S + water (O) → NC(=O)C(=O)CC(=O)S: -114
- N#CC(=O)CC(=O)S + methylamine (CN) → CN=C(C#N)CC(=O)S + water (O): -41